Conformers, calculated (isolated molecules, atoms numbered as in the SMILES, hydrogens last, from a machine-learned potential, ±0.4 kJ/mol):

CO[C@H]1N[C@H]([N+](=O)[O-])CC[C@H]1C(F)(F)NO

conformer,shape,energy above the lowest (kJ/mol)
1,C1-O2-C3-N4 68°; N4-C5-N6-O7 -140°; C10-C11-C12-F13 177°; C11-C12-N15-O16 172°; C12-N15-O16-H29 111°; O2 on C3 axial; N6 on C5 equatorial; C12 on C11 equatorial; hydrogen bond N15-H···O2 2.08 Å,0.0
2,C1-O2-C3-N4 72°; N4-C5-N6-O7 42°; C10-C11-C12-F13 165°; C11-C12-N15-O16 -68°; C12-N15-O16-H29 128°; O2 on C3 axial; N6 on C5 equatorial; C12 on C11 equatorial,11.5
3,C1-O2-C3-N4 72°; N4-C5-N6-O7 39°; C10-C11-C12-F13 -64°; C11-C12-N15-O16 65°; C12-N15-O16-H29 -128°; O2 on C3 axial; N6 on C5 equatorial; C12 on C11 equatorial,12.3
4,C1-O2-C3-N4 80°; N4-C5-N6-O7 23°; C10-C11-C12-F13 48°; C11-C12-N15-O16 55°; C12-N15-O16-H29 -100°; O2 on C3 equatorial; N6 on C5 axial; C12 on C11 axial; hydrogen bond O16-H···O2 1.97 Å,17.5
5,C1-O2-C3-N4 69°; N4-C5-N6-O7 -36°; C10-C11-C12-F13 -45°; C11-C12-N15-O16 -174°; C12-N15-O16-H29 -110°; hydrogen bond N15-H···O2 2.00 Å,19.6

CO[C@H]1N[C@H]([N+](=O)[O-])CC[C@@H]1C(F)(F)NO

conformer,shape,energy above the lowest (kJ/mol)
1,C1-O2-C3-N4 158°; N4-C5-N6-O7 31°; C10-C11-C12-F13 174°; C11-C12-N15-O16 -170°; C12-N15-O16-H29 -112°; O2 on C3 axial; N6 on C5 equatorial; C12 on C11 axial; hydrogen bond N15-H···N4 2.27 Å,0.0
2,C1-O2-C3-N4 69°; N4-C5-N6-O7 141°; C10-C11-C12-F13 64°; C11-C12-N15-O16 -60°; C12-N15-O16-H29 96°; hydrogen bond O16-H···O2 1.98 Å,4.3
3,C1-O2-C3-N4 -66°; N4-C5-N6-O7 -171°; C10-C11-C12-F13 170°; C11-C12-N15-O16 45°; C12-N15-O16-H29 115°; O2 on C3 equatorial; N6 on C5 axial; C12 on C11 equatorial,8.6
4,C1-O2-C3-N4 64°; N4-C5-N6-O7 -144°; C10-C11-C12-F13 -58°; C11-C12-N15-O16 -64°; C12-N15-O16-H29 128°; O2 on C3 axial; N6 on C5 equatorial; C12 on C11 axial,9.1